Bond lengths and angles (computed, isolated molecules, atoms numbered as in the SMILES, hydrogens last)

NC(=O)[C@@H]1C[C@H](CCO)N[C@H](CSC2CCCCCC2)N1:

bond     length (Å)
N1-C2    1.356
C2=O3    1.216
C2-C4    1.524
C4-C5    1.523
C5-C6    1.529
C6-C7    1.527
C7-C8    1.515
C8-O9    1.426
C6-N10   1.464
N10-C11  1.449
C11-C12  1.521
C12-S13  1.815
S13-C14  1.828
C14-C15  1.533
C15-C16  1.529
C16-C17  1.525
C17-C18  1.529
C18-C19  1.531
C19-C20  1.534
C11-N21  1.468
N21-C4   1.463
C20-C14  1.528

angle        value (degrees)
N1-C2-O3     123.5
N1-C2-C4     114.7
O3-C2-C4     121.9
C2-C4-C5     111.6
C2-C4-N21    111.6
C5-C4-N21    112.5
C4-C5-C6     109.0
C5-C6-C7     113.4
C5-C6-N10    112.4
C7-C6-N10    110.4
C6-C7-C8     115.7
C7-C8-O9     108.8
C6-N10-C11   112.2
N10-C11-C12  110.0

NC(=O)[C@@H]1C[C@H](Cl)C[C@@H](S(N)(=O)=O)O1:

bond     length (Å)
N1-C2    1.348
C2=O3    1.216
C2-C4    1.522
C4-C5    1.519
C5-C6    1.514
C6-Cl7   1.790
C6-C8    1.520
C8-C9    1.526
C9-S10   1.817
S10-N11  1.642
S10=O12  1.426
S10=O13  1.432
C9-O14   1.399
O14-C4   1.434

angle       value (degrees)
N1-C2-O3    124.4
N1-C2-C4    115.5
O3-C2-C4    120.1
C2-C4-C5    111.3
C2-C4-O14   108.5
C5-C4-O14   111.0
C4-C5-C6    108.3
C5-C6-Cl7   110.4
C5-C6-C8    110.4
Cl7-C6-C8   108.8
C6-C8-C9    112.1
C8-C9-S10   113.2
C8-C9-O14   113.6
S10-C9-O14  109.6

NC(=O)[C@@H]1C[C@H](Cl)C[C@H](S(N)(=O)=O)O1:

bond     length (Å)
N1-C2    1.348
C2=O3    1.215
C2-C4    1.522
C4-C5    1.520
C5-C6    1.517
C6-Cl7   1.787
C6-C8    1.521
C8-C9    1.521
C9-S10   1.793
S10-N11  1.634
S10=O12  1.427
S10=O13  1.425
C9-O14   1.404
O14-C4   1.425

angle       value (degrees)
N1-C2-O3    124.7
N1-C2-C4    115.2
O3-C2-C4    120.2
C2-C4-C5    111.8
C2-C4-O14   109.1
C5-C4-O14   110.9
C4-C5-C6    108.4
C5-C6-Cl7   110.4
C5-C6-C8    110.9
Cl7-C6-C8   109.5
C6-C8-C9    108.6
C8-C9-S10   112.4
C8-C9-O14   112.1
S10-C9-O14  106.9

NC(=O)[C@@H]1C[C@@H](Cl)C[C@H]1NC(=O)Oc1ccc(C=O)cc1O:

bond     length (Å)
N1-C2    1.353
C2=O3    1.218
C2-C4    1.528
C4-C5    1.536
C5-C6    1.521
C6-Cl7   1.811
C6-C8    1.520
C8-C9    1.529
C9-N10   1.455
N10-C11  1.336
C11=O12  1.224
C11-O13  1.349
O13-C14  1.394
C14:C15  1.386
C15:C16  1.387
C16:C17  1.392
C17-C18  1.478
C18=O19  1.209
C17:C20  1.391
C20:C21  1.388
C21-O22  1.352
C9-C4    1.559
C21:C14  1.403

angle      value (degrees)
N1-C2-O3   123.3
N1-C2-C4   113.9
O3-C2-C4   122.8
C2-C4-C5   111.8
C2-C4-C9   109.7
C5-C4-C9   106.4
C4-C5-C6   106.4
C5-C6-Cl7  111.1
C5-C6-C8   103.8
Cl7-C6-C8  110.4
C6-C8-C9   105.0
C8-C9-N10  110.7
C8-C9-C4   104.2
N10-C9-C4  112.9